## Computed tautomers (gas phase, 298.15 K, ±0.4 kcal/mol)

| tautomer A | tautomer B | ΔH (A to B) (kcal/mol) | ΔG (A to B) (kcal/mol) |
| --- | --- | --- | --- |
| Nc1nc(Br)co1 | N=c1[nH]c(Br)co1 | 11.4 | 10.5 |
| Nc1nc(C(=O)O)co1 | N=c1[nH]c(C(=O)O)co1 | 11.3 | 10.6 |
| Nc1nc(C2CC2)co1 | N=c1[nH]c(C2CC2)co1 | 10.5 | 10.0 |
| Nc1nc(C=O)co1 | N=c1[nH]c(C=O)co1 | 7.8 | 7.7 |